Computed conformers (isolated molecules, atoms numbered as in the SMILES, hydrogens last, ±0.004 eV):

**O=C(C[C@@H]1CCC[C@H](C(F)(F)F)C1)c1ccns1**

conformer: shape | energy above the lowest (eV)
1: O1-C2-C3-C4 -10°; C2-C3-C4-C5 -70°; C7-C8-C9-F10 -62°; O1-C2-C14-C15 -179°; C3 on C4 equatorial; C9 on C8 equatorial | 0.000
2: O1-C2-C3-C4 101°; C2-C3-C4-C5 -64°; C7-C8-C9-F10 -62°; O1-C2-C14-C15 175°; C3 on C4 equatorial; C9 on C8 equatorial | 0.025
3: O1-C2-C3-C4 98°; C2-C3-C4-C5 -65°; C7-C8-C9-F10 -62°; O1-C2-C14-C15 -5°; C3 on C4 equatorial; C9 on C8 equatorial | 0.035
4: O1-C2-C3-C4 -66°; C2-C3-C4-C5 -64°; C7-C8-C9-F10 -62°; O1-C2-C14-C15 178°; C3 on C4 equatorial; C9 on C8 equatorial | 0.035
5: O1-C2-C3-C4 -103°; C2-C3-C4-C5 -178°; C7-C8-C9-F10 177°; O1-C2-C14-C15 -174°; C3 on C4 equatorial; C9 on C8 equatorial | 0.037

**O=C(C[C@@H]1CCC[C@@H]([N+](=O)[O-])[C@@H]1NO)c1ccccc1**

1: O1-C2-C3-C4 -51°; C2-C3-C4-C5 70°; C7-C8-N9-O10 113°; C8-C12-N13-O14 -50°; C12-N13-O14-H33 -107°; C3 on C4 equatorial; N9 on C8 axial; N13 on C12 axial; hydrogen bond O14-H···O1 1.89 Å | 0.000
2: O1-C2-C3-C4 -24°; C2-C3-C4-C5 60°; C7-C8-N9-O10 108°; C8-C12-N13-O14 -51°; C12-N13-O14-H33 -102°; C3 on C4 equatorial; N9 on C8 axial; N13 on C12 axial; hydrogen bond O14-H···O1 1.86 Å | 0.008
3: O1-C2-C3-C4 -6°; C2-C3-C4-C5 -71°; C7-C8-N9-O10 161°; C8-C12-N13-O14 160°; C12-N13-O14-H33 -122°; C3 on C4 equatorial; N9 on C8 axial; N13 on C12 axial | 0.043
4: O1-C2-C3-C4 10°; C2-C3-C4-C5 -170°; C7-C8-N9-O10 6°; C8-C12-N13-O14 73°; C12-N13-O14-H33 -132°; C3 on C4 equatorial; N9 on C8 axial; N13 on C12 axial | 0.073

**O=C(C[C@@H]1CCC[C@H]([N+](=O)[O-])[C@H]1NO)c1ccccc1**

1: O1-C2-C3-C4 30°; C2-C3-C4-C5 -160°; C7-C8-N9-O10 -98°; C8-C12-N13-O14 48°; C12-N13-O14-H33 101°; C3 on C4 equatorial; N9 on C8 equatorial; N13 on C12 equatorial; hydrogen bond O14-H···O1 1.90 Å | 0.000
2: O1-C2-C3-C4 -5°; C2-C3-C4-C5 -74°; C7-C8-N9-O10 -98°; C8-C12-N13-O14 49°; C12-N13-O14-H33 125°; C3 on C4 equatorial; N9 on C8 equatorial; N13 on C12 equatorial | 0.135
3: O1-C2-C3-C4 -2°; C2-C3-C4-C5 66°; C7-C8-N9-O10 79°; C8-C12-N13-O14 49°; C12-N13-O14-H33 131°; C3 on C4 equatorial; N9 on C8 equatorial; N13 on C12 equatorial | 0.182
4: O1-C2-C3-C4 -10°; C2-C3-C4-C5 -71°; C7-C8-N9-O10 -74°; C8-C12-N13-O14 -154°; C12-N13-O14-H33 118°; C3 on C4 equatorial; N9 on C8 equatorial; N13 on C12 equatorial | 0.226
5: O1-C2-C3-C4 -7°; C2-C3-C4-C5 67°; C7-C8-N9-O10 109°; C8-C12-N13-O14 -165°; C12-N13-O14-H33 116°; C3 on C4 equatorial; N9 on C8 equatorial; N13 on C12 equatorial | 0.266

**O=C(CC1CCCC1)[C@@]12CCCC[C@@H]1CNC2**

1: O1-C2-C3-C4 -26°; C2-C3-C4-C5 -67°; O1-C2-C9-C10 -128°; C2 on C9 axial; C17 on C9 equatorial; C15 on C14 axial | 0.000
2: O1-C2-C3-C4 35°; C2-C3-C4-C5 -176°; O1-C2-C9-C10 -107°; C2 on C9 equatorial; C17 on C9 axial; C15 on C14 equatorial | 0.035
3: O1-C2-C3-C4 70°; C2-C3-C4-C5 -63°; O1-C2-C9-C10 113°; C2 on C9 equatorial; C17 on C9 axial; C15 on C14 equatorial | 0.046
4: O1-C2-C3-C4 -70°; C2-C3-C4-C5 -177°; O1-C2-C9-C10 126°; C2 on C9 equatorial; C17 on C9 axial; C15 on C14 equatorial | 0.051
5: O1-C2-C3-C4 23°; C2-C3-C4-C5 59°; O1-C2-C9-C10 133°; C2 on C9 equatorial; C17 on C9 axial; C15 on C14 equatorial | 0.061

**O=C(CC1CCCC1)[C@@H]1CC[C@]2(C(=O)O)CC[C@@H]2C1**

1: O1-C2-C3-C4 12°; C2-C3-C4-C5 -176°; O1-C2-C9-C10 114°; C11-C12-C13-O14 108°; C12-C13-O15-H36 180° | 0.000
2: O1-C2-C3-C4 -83°; C2-C3-C4-C5 174°; O1-C2-C9-C10 130°; C11-C12-C13-O14 112°; C12-C13-O15-H36 -180° | 0.004
3: O1-C2-C3-C4 28°; C2-C3-C4-C5 -175°; O1-C2-C9-C10 23°; C11-C12-C13-O14 110°; C12-C13-O15-H36 179° | 0.011
4: O1-C2-C3-C4 103°; C2-C3-C4-C5 -180°; O1-C2-C9-C10 85°; C11-C12-C13-O14 109°; C12-C13-O15-H36 -180° | 0.018
5: O1-C2-C3-C4 -17°; C2-C3-C4-C5 -67°; O1-C2-C9-C10 109°; C11-C12-C13-O14 113°; C12-C13-O15-H36 179° | 0.032

**O=C(CC1CCCC1)N1CCCN1**

1: O1-C2-C3-C4 13°; C2-C3-C4-C5 70°; O1-C2-N9-C10 20° | 0.000
2: O1-C2-C3-C4 -105°; C2-C3-C4-C5 176°; O1-C2-N9-C10 -19° | 0.011
3: O1-C2-C3-C4 84°; C2-C3-C4-C5 -173°; O1-C2-N9-C10 17° | 0.014
4: O1-C2-C3-C4 7°; C2-C3-C4-C5 -175°; O1-C2-N9-C10 -19° | 0.035
5: O1-C2-C3-C4 33°; C2-C3-C4-C5 65°; O1-C2-N9-C10 154°; hydrogen bond N13-H···O1 2.10 Å | 0.122